Computed conformers (gas phase, atoms numbered as in the SMILES, hydrogens last, from a machine-learned potential, ±0.4 kJ/mol)

CO[C@@]12COC[C@@H]1C[C@@H](C(C)=O)C2

{"conformer": "1", "shape": "C1-O2-C3-C4 -59°; C8-C9-C10-C11 169°", "relative_energy_kj_per_mol": 0.00}
{"conformer": "2", "shape": "C1-O2-C3-C4 69°; C8-C9-C10-C11 -60°", "relative_energy_kj_per_mol": 1.69}
{"conformer": "3", "shape": "C1-O2-C3-C4 -51°; C8-C9-C10-C11 -58°", "relative_energy_kj_per_mol": 2.05}
{"conformer": "4", "shape": "C1-O2-C3-C4 176°; C8-C9-C10-C11 -66°", "relative_energy_kj_per_mol": 2.77}
{"conformer": "5", "shape": "C1-O2-C3-C4 68°; C8-C9-C10-C11 -176°", "relative_energy_kj_per_mol": 2.91}

CO[C@@]12COC[C@H]1C[C@H](C(C)=O)C2

{"conformer": "1", "shape": "C1-O2-C3-C4 65°; C8-C9-C10-C11 82°", "relative_energy_kj_per_mol": 0.00}
{"conformer": "2", "shape": "C1-O2-C3-C4 77°; C8-C9-C10-C11 82°", "relative_energy_kj_per_mol": 0.28}
{"conformer": "3", "shape": "C1-O2-C3-C4 76°; C8-C9-C10-C11 165°", "relative_energy_kj_per_mol": 2.36}
{"conformer": "4", "shape": "C1-O2-C3-C4 79°; C8-C9-C10-C11 -39°", "relative_energy_kj_per_mol": 8.54}

CO[C@@]12CS[C@@H](S(N)(=O)=O)S[C@@H]1[C@H](N)[C@@H](N(N)C(C)=O)S2

{"conformer": "1", "shape": "C1-O2-C3-C4 55°; S5-C6-S7-N8 175°; C6-S7-N8-H28 116°; C12-C13-N14-H32 -72°; C13-C15-N16-N17 111°; hydrogen bond N17-H···O2 2.20 Å", "relative_energy_kj_per_mol": 0.00}
{"conformer": "2", "shape": "C1-O2-C3-C4 68°; S5-C6-S7-N8 -44°; C6-S7-N8-H28 -68°; C12-C13-N14-H32 86°; C13-C15-N16-N17 55°", "relative_energy_kj_per_mol": 2.55}
{"conformer": "3", "shape": "C1-O2-C3-C4 61°; S5-C6-S7-N8 -171°; C6-S7-N8-H28 124°; C12-C13-N14-H32 -67°; C13-C15-N16-N17 47°", "relative_energy_kj_per_mol": 4.11}
{"conformer": "4", "shape": "C1-O2-C3-C4 64°; S5-C6-S7-N8 71°; C6-S7-N8-H28 -66°; C12-C13-N14-H32 62°; C13-C15-N16-N17 49°", "relative_energy_kj_per_mol": 5.11}
{"conformer": "5", "shape": "C1-O2-C3-C4 55°; S5-C6-S7-N8 -63°; C6-S7-N8-H28 108°; C12-C13-N14-H32 -70°; C13-C15-N16-N17 46°", "relative_energy_kj_per_mol": 5.77}

CO[C@@]12CS[C@@H](S(N)(=O)=O)S[C@H]1[C@@H](N)[C@H](N(N)C(C)=O)S2

{"conformer": "1", "shape": "C1-O2-C3-C4 55°; S5-C6-S7-N8 63°; C6-S7-N8-H28 -65°; C12-C13-N14-H32 38°; C13-C15-N16-N17 -52°; O2 on C3 axial; S21 on C3 equatorial; S7 on C6 equatorial; C13 on C12 equatorial; hydrogen bond N14-H···O2 2.20 Å", "relative_energy_kj_per_mol": 0.00}
{"conformer": "2", "shape": "C1-O2-C3-C4 59°; S5-C6-S7-N8 -63°; C6-S7-N8-H28 -127°; C12-C13-N14-H32 -80°; C13-C15-N16-N17 -52°; hydrogen bond N14-H···O2 2.16 Å", "relative_energy_kj_per_mol": 8.41}
{"conformer": "3", "shape": "C1-O2-C3-C4 54°; S5-C6-S7-N8 63°; C6-S7-N8-H28 -65°; C12-C13-N14-H32 -79°; C13-C15-N16-N17 148°; O2 on C3 axial; S21 on C3 equatorial; S7 on C6 equatorial; C13 on C12 equatorial; hydrogen bond N14-H···O2 2.27 Å", "relative_energy_kj_per_mol": 9.65}
{"conformer": "4", "shape": "C1-O2-C3-C4 53°; S5-C6-S7-N8 65°; C6-S7-N8-H28 -116°; C12-C13-N14-H32 58°; C13-C15-N16-N17 -51°; O2 on C3 axial; S21 on C3 equatorial; S7 on C6 equatorial; C13 on C12 equatorial; hydrogen bond N14-H···O2 2.22 Å", "relative_energy_kj_per_mol": 9.72}
{"conformer": "5", "shape": "C1-O2-C3-C4 53°; S5-C6-S7-N8 62°; C6-S7-N8-H28 -115°; C12-C13-N14-H32 39°; C13-C15-N16-N17 146°; O2 on C3 axial; S21 on C3 equatorial; S7 on C6 equatorial; C13 on C12 equatorial; hydrogen bond N14-H···O2 2.25 Å", "relative_energy_kj_per_mol": 16.12}

CO[C@@]12CS[C@H](S(N)(=O)=O)S[C@H]1[C@@H](N)[C@@H](N(N)C(C)=O)S2

{"conformer": "1", "shape": "C1-O2-C3-C4 55°; S5-C6-S7-N8 171°; C6-S7-N8-H28 -135°; C12-C13-N14-H32 25°; C13-C15-N16-N17 71°; O2 on C3 axial; S21 on C3 equatorial; S7 on C6 axial; C13 on C12 equatorial; hydrogen bond N14-H···O2 2.11 Å; hydrogen bond N17-H···N14 2.17 Å", "relative_energy_kj_per_mol": 0.00}
{"conformer": "2", "shape": "C1-O2-C3-C4 55°; S5-C6-S7-N8 175°; C6-S7-N8-H28 -76°; C12-C13-N14-H32 25°; C13-C15-N16-N17 71°; O2 on C3 axial; S21 on C3 equatorial; S7 on C6 axial; C13 on C12 equatorial; hydrogen bond N14-H···O2 2.10 Å; hydrogen bond N17-H···N14 2.17 Å", "relative_energy_kj_per_mol": 0.36}
{"conformer": "3", "shape": "C1-O2-C3-C4 55°; S5-C6-S7-N8 -66°; C6-S7-N8-H28 114°; C12-C13-N14-H32 -93°; C13-C15-N16-N17 70°; O2 on C3 axial; S21 on C3 equatorial; S7 on C6 axial; C13 on C12 equatorial; hydrogen bond N14-H···O2 2.11 Å; hydrogen bond N17-H···N14 2.15 Å", "relative_energy_kj_per_mol": 13.61}
{"conformer": "4", "shape": "C1-O2-C3-C4 55°; S5-C6-S7-N8 -68°; C6-S7-N8-H28 -120°; C12-C13-N14-H32 25°; C13-C15-N16-N17 70°; O2 on C3 axial; S21 on C3 equatorial; S7 on C6 axial; C13 on C12 equatorial; hydrogen bond N14-H···O2 2.11 Å; hydrogen bond N17-H···N14 2.15 Å", "relative_energy_kj_per_mol": 13.63}

CO[C@@]12CS[C@@H]1C[C@@H](SC)C2

{"conformer": "1", "shape": "C1-O2-C3-C4 71°; C7-C8-S9-C10 -69°", "relative_energy_kj_per_mol": 0.00}
{"conformer": "2", "shape": "C1-O2-C3-C4 71°; C7-C8-S9-C10 -175°", "relative_energy_kj_per_mol": 0.60}
{"conformer": "3", "shape": "C1-O2-C3-C4 -59°; C7-C8-S9-C10 -70°", "relative_energy_kj_per_mol": 1.92}
{"conformer": "4", "shape": "C1-O2-C3-C4 -59°; C7-C8-S9-C10 -175°", "relative_energy_kj_per_mol": 2.23}
{"conformer": "5", "shape": "C1-O2-C3-C4 -171°; C7-C8-S9-C10 -175°", "relative_energy_kj_per_mol": 2.93}